Bonds broken and formed, calculated (gas phase, 298.15 K, bond dissociation enthalpies in kJ/mol, from a machine-learned potential, ±2 kJ/mol)

CN1CCC(CN)C1 + N → NCC1CCN(N)C1 + C: ΔH 81 kJ/mol
  broken: N-C in CN1CCC(CN)C1 325, N-H in N 449
  formed: N-N in NCC1CCN(N)C1 255, C-H in C 438